# Reaction enthalpies from bond strengths (calculated, gas phase, 298.15 K, bond dissociation enthalpies in kcal/mol, from a machine-learned potential, ±0.5 kcal/mol)

C=CC(N)C(=O)NCC + S (hydrogen sulfide) → CCS + C=CC(N)C(N)=O; broken C-N in C=CC(N)C(=O)NCC 98.7, S-H in S (hydrogen sulfide) 90.9; formed C-S in CCS 74.3, N-H in C=CC(N)C(N)=O 114.5; ΔH 189.6 - 188.8 = 0.8 kcal/mol